# Bonds broken and formed, computed (isolated molecules, 298.15 K, bond dissociation enthalpies in kJ/mol, from a machine-learned potential, ±1.7 kJ/mol)

CSC=N + O → CSC=NO + [H][H]; broken N-H in CSC=N 372.8, O-H in O 496.4; formed N-O in CSC=NO 251.5, H-H in [H][H] 435.4; ΔH 869.2 - 686.9 = 182.3 kJ/mol